## Isomers of C5H3FN2O2 (computed, gas phase, 298.15 K, ±1.9 kJ/mol)

isomer: relative enthalpy (kJ/mol)
O=C(O)c1ccc(F)nn1: 102.7
O=C(O)c1ncc(F)cn1: 55.2
O=C(O)c1nccc(F)n1: 18.6
O=C(O)c1ccnc(F)n1: 0.0
O=C(O)c1cnc(F)nc1: 0.0